# Vibrations, calculated (gas phase, harmonic)

## C[S@](=O)C/C(Cc1ccccc1)=N/O, C10H13NO2S

Vibrational wavenumbers, cm⁻¹: 21, 41, 41, 71, 96, 140, 196, 228, 243, 281, 284, 335, 359, 372, 406, 412, 438, 493, 504, 621, 628, 649, 680, 706, 715, 756, 822, 853, 867, 873, 940, 949, 956, 971, 994, 1000, 1008, 1018, 1051, 1098, 1101, 1170, 1174, 1198, 1201, 1230, 1248, 1301, 1323, 1337, 1344, 1369, 1403, 1446, 1450, 1470, 1477, 1490, 1533, 1632, 1652, 1694, 3048, 3062, 3066, 3128, 3145, 3155, 3162, 3169, 3178, 3186, 3196, 3206, 3844
Zero-point energy: 135.7 kcal/mol
Entropy at 298.15 K (vibrations below 60 cm^-1 counted as 60): 497.4 J/(mol K)
Rotational constants (GHz): 0.917, 0.430, 0.322

## C[S@](=O)C/C(N)=N/O, C3H8N2O2S

Vibrational wavenumbers, cm⁻¹: 68, 86, 172, 207, 262, 280, 322, 330, 347, 389, 440, 530, 605, 624, 684, 697, 728, 868, 928, 950, 962, 994, 1083, 1162, 1173, 1259, 1340, 1358, 1424, 1449, 1462, 1471, 1640, 1725, 3049, 3071, 3143, 3155, 3164, 3517, 3669, 3866
Zero-point energy: 78.1 kcal/mol
Entropy at 298.15 K (vibrations below 60 cm^-1 counted as 60): 393.3 J/(mol K)
Rotational constants (GHz): 3.328, 1.079, 0.994

## CS/C(CC(N)=O)=N/O, C4H8N2O2S

Vibrational wavenumbers, cm⁻¹: 33, 66, 103, 185, 191, 203, 266, 287, 320, 359, 403, 441, 485, 521, 562, 632, 693, 742, 828, 893, 915, 954, 982, 1002, 1101, 1150, 1229, 1313, 1353, 1371, 1381, 1466, 1476, 1483, 1635, 1651, 1774, 3061, 3079, 3149, 3161, 3162, 3575, 3726, 3844
Zero-point energy: 81.8 kcal/mol
Entropy at 298.15 K (vibrations below 60 cm^-1 counted as 60): 421.0 J/(mol K)
Rotational constants (GHz): 1.947, 1.002, 0.745

## CS/C(CC(N)=O)=N\O, C4H8N2O2S

Vibrational wavenumbers, cm⁻¹: 36, 52, 62, 120, 185, 259, 262, 291, 303, 339, 395, 406, 502, 546, 586, 630, 641, 727, 762, 883, 920, 980, 1000, 1012, 1107, 1145, 1229, 1315, 1359, 1372, 1392, 1465, 1473, 1486, 1625, 1661, 1776, 3068, 3072, 3136, 3159, 3191, 3595, 3734, 3838
Zero-point energy: 81.6 kcal/mol
Entropy at 298.15 K (vibrations below 60 cm^-1 counted as 60): 428.8 J/(mol K)
Rotational constants (GHz): 2.137, 0.910, 0.779

## CS/C(Cc1ccco1)=N\O, C7H9NO2S

Vibrational wavenumbers, cm⁻¹: 20, 45, 52, 89, 156, 221, 249, 263, 286, 348, 355, 409, 540, 610, 615, 627, 681, 736, 744, 768, 820, 876, 896, 906, 950, 981, 995, 1008, 1031, 1103, 1138, 1180, 1216, 1245, 1292, 1333, 1356, 1394, 1425, 1461, 1471, 1488, 1550, 1644, 1663, 3055, 3066, 3109, 3156, 3186, 3258, 3268, 3292, 3837
Zero-point energy: 96.4 kcal/mol
Entropy at 298.15 K (vibrations below 60 cm^-1 counted as 60): 444.3 J/(mol K)
Rotational constants (GHz): 1.759, 0.596, 0.554